Calculated positions (Å), relaxed molecules. Atoms in the order of the SMILES, hydrogens last

{"atoms": ["C", "C", "C", "C", "C", "O", "O", "C", "F", "H", "H", "H", "H", "H", "H", "H", "H", "H"],
 "positions": [[-3.535, 0.64, 0.044], [-2.206, 0.041, 0.107], [-1.118, -0.48, 0.142], [0.229, -1.04, 0.196], [1.281, 0.025, -0.122], [1.101, 1.177, 0.651], [1.174, 0.303, -1.49], [2.668, -0.499, 0.204], [3.611, 0.358, -0.335], [-3.563, 1.578, 0.595], [-4.278, -0.028, 0.475], [-3.816, 0.844, -0.988], [0.423, -1.433, 1.196], [0.33, -1.856, -0.519], [0.19, 1.461, 0.513], [1.879, 0.924, -1.702], [2.818, -0.539, 1.28], [2.811, -1.479, -0.247]]}

Bonds of each atom but hydrogen, with their lengths:
C1: C2 1.459, H10 1.088, H11 1.088, H12 1.089
C2: C1 1.459, C3 1.207
C3: C2 1.207, C4 1.460
C4: C3 1.460, C5 1.530, H13 1.092, H14 1.090
C5: C4 1.530, O6 1.399, O7 1.400, C8 1.518
O6: C5 1.399, H15 0.964
O7: C5 1.400, H16 0.963
C8: C5 1.518, F9 1.384, H17 1.087, H18 1.088
F9: C8 1.384

Triple bond: C2#C3

SMILES: CC#CCC(O)(O)CF

{"atoms": ["Cl", "C", "C", "C", "C", "C", "Cl", "O", "H", "H", "H", "H"],
 "positions": [[2.151, -1.623, 1.415], [1.701, 0.007, 0.879], [0.379, -0.009, 0.204], [-0.479, -0.973, -0.201], [-1.583, -0.298, -0.822], [-1.293, 1.019, -0.736], [-2.127, 2.402, -1.248], [-0.106, 1.231, -0.117], [2.482, 0.353, 0.207], [1.68, 0.65, 1.756], [-0.344, -2.031, -0.073], [-2.463, -0.728, -1.264]]}

Bonds of each atom but hydrogen, with their lengths:
Cl1: C2 1.774
C2: Cl1 1.774, C3 1.484, H9 1.087, H10 1.088
C3: C2 1.484, C4 1.353, O8 1.370
C4: C3 1.353, C5 1.435, H11 1.074
C5: C4 1.435, C6 1.351, H12 1.075
C6: C5 1.351, Cl7 1.694, O8 1.355
Cl7: C6 1.694
O8: C3 1.370, C6 1.355

Aromatic bonds: C3:C4, C3:O8, C4:C5, C5:C6, C6:O8

SMILES: ClCc1ccc(Cl)o1

{"atoms": ["C", "C", "C", "C", "O", "O", "O", "C", "O", "C", "C", "C", "C", "C", "H", "H", "H", "H", "H", "H", "H", "H", "H", "H", "H", "H", "H", "H", "H", "H"],
 "positions": [[2.722, -0.935, 1.441], [1.49, -0.215, 1.944], [1.07, -0.676, 3.32], [-0.078, 0.132, 3.861], [-0.394, 1.233, 3.496], [-0.719, -0.519, 4.853], [0.366, -0.506, 1.089], [0.243, 0.27, -0.007], [1.043, 1.113, -0.321], [-1.019, -0.061, -0.759], [-1.137, 0.699, -2.057], [-0.172, 0.36, -3.215], [-1.349, 0.58, -4.191], [-2.309, 0.357, -3.002], [2.552, -2.01, 1.419], [3.569, -0.73, 2.095], [2.971, -0.593, 0.439], [1.643, 0.862, 1.938], [0.796, -1.73, 3.312], [1.903, -0.565, 4.017], [-1.411, 0.078, 5.164], [-1.035, -1.14, -0.934], [-1.859, 0.154, -0.094], [-1.108, 1.771, -1.866], [0.719, 0.972, -3.323], [0.115, -0.692, -3.179], [-1.435, -0.084, -5.048], [-1.384, 1.612, -4.536], [-2.579, -0.697, -2.913], [-3.212, 0.962, -2.942]]}

Bonds of each atom but hydrogen, with their lengths:
C1: C2 1.513, H15 1.089, H16 1.090, H17 1.088
C2: C1 1.513, C3 1.511, O7 1.442, H18 1.088
C3: C2 1.511, C4 1.504, H19 1.089, H20 1.092
C4: C3 1.504, O5 1.202, O6 1.349
O5: C4 1.202
O6: C4 1.349, H21 0.965
O7: C2 1.442, C8 1.349
C8: O7 1.349, O9 1.204, C10 1.506
O9: C8 1.204
C10: C8 1.506, C11 1.509, H22 1.093, H23 1.093
C11: C10 1.509, C12 1.545, C14 1.544, H24 1.089
C12: C11 1.545, C13 1.545, H25 1.086, H26 1.091
C13: C12 1.545, C14 1.544, H27 1.088, H28 1.089
C14: C11 1.544, C13 1.544, H29 1.092, H30 1.089

Double bonds: C4=O5, C8=O9

SMILES: C[C@H](CC(=O)O)OC(=O)CC1CCC1

{"atoms": ["C", "C", "N", "C", "P", "C", "C", "H", "H", "H", "H", "H", "H", "H", "H", "H", "H", "H", "H"],
 "positions": [[-1.535, 1.109, 2.239], [-0.858, -0.243, 2.091], [0.163, -0.179, 1.056], [0.048, -0.971, 0.069], [1.287, -1.077, -1.261], [2.064, 0.569, -1.095], [0.162, -0.79, -2.688], [-2.05, 1.382, 1.318], [-2.263, 1.086, 3.048], [-0.796, 1.878, 2.455], [-0.357, -0.503, 3.024], [-1.598, -1.024, 1.875], [-0.786, -1.688, 0.006], [1.32, 1.365, -1.088], [2.758, 0.716, -1.923], [2.619, 0.608, -0.161], [-0.412, 0.13, -2.581], [0.756, -0.737, -3.599], [-0.524, -1.632, -2.787]]}

Bonds of each atom but hydrogen, with their lengths:
C1: C2 1.519, H8 1.090, H9 1.089, H10 1.088
C2: C1 1.519, N3 1.455, H11 1.090, H12 1.097
N3: C2 1.455, C4 1.271
C4: N3 1.271, P5 1.821, H13 1.102
P5: C4 1.821, C6 1.828, C7 1.840
C6: P5 1.828, H14 1.090, H15 1.090, H16 1.087
C7: P5 1.840, H17 1.090, H18 1.089, H19 1.091

Double bond: N3=C4

SMILES: CC/N=C/P(C)C

{"atoms": ["C", "C", "C", "C", "C", "O", "C", "C", "C", "C", "O", "H", "H", "H", "H", "H", "H", "H", "H"],
 "positions": [[-0.083, 1.109, 1.805], [-0.07, 0.467, 0.624], [0.67, 0.983, -0.534], [1.824, 1.663, -0.474], [2.445, 2.163, -1.704], [3.477, 2.796, -1.735], [-0.815, -0.762, 0.406], [-0.869, -1.629, -0.645], [-1.774, -2.668, -0.268], [-2.199, -2.355, 0.98], [-1.628, -1.199, 1.408], [0.438, 2.048, 1.925], [-0.631, 0.714, 2.646], [0.241, 0.79, -1.513], [2.337, 1.86, 0.458], [1.901, 1.92, -2.635], [-0.32, -1.547, -1.567], [-2.065, -3.527, -0.845], [-2.877, -2.825, 1.668]]}

Bonds of each atom but hydrogen, with their lengths:
C1: C2 1.344, H12 1.081, H13 1.079
C2: C1 1.344, C3 1.468, C7 1.454
C3: C2 1.468, C4 1.341, H14 1.086
C4: C3 1.341, C5 1.466, H15 1.082
C5: C4 1.466, O6 1.211, H16 1.105
O6: C5 1.211
C7: C2 1.454, C8 1.364, O11 1.362
C8: C7 1.364, C9 1.429, H17 1.076
C9: C8 1.429, C10 1.355, H18 1.075
C10: C9 1.355, O11 1.359, H19 1.074
O11: C7 1.362, C10 1.359

Double bonds: C1=C2, C3=C4, C5=O6
Aromatic bonds: C7:C8, C7:O11, C8:C9, C9:C10, C10:O11

SMILES: C=C(/C=C/C=O)c1ccco1

{"atoms": ["C", "C", "C", "C", "C", "C", "C", "C", "C", "O", "C", "C", "H", "H", "H", "H", "H", "H", "H", "H", "H", "H", "H", "H", "H", "H", "H", "H"],
 "positions": [[2.09, 1.64, -2.616], [1.102, 2.043, -2.055], [-0.081, 2.522, -1.347], [-0.311, 1.769, -0.035], [-0.636, 0.328, -0.267], [0.197, -0.673, 0.005], [-0.072, -2.12, -0.269], [-0.099, -2.909, 1.038], [0.983, -2.687, -1.217], [-1.401, 2.458, 0.577], [-1.612, 2.246, 1.899], [-0.931, 1.458, 2.732], [2.956, 1.292, -3.12], [-0.965, 2.409, -1.977], [0.025, 3.583, -1.12], [0.579, 1.863, 0.593], [-1.603, 0.134, -0.722], [1.16, -0.446, 0.461], [-1.052, -2.199, -0.747], [-0.867, -2.53, 1.71], [-0.295, -3.964, 0.85], [0.864, -2.833, 1.547], [0.995, -2.146, -2.162], [0.793, -3.741, -1.421], [1.975, -2.606, -0.771], [-2.45, 2.838, 2.236], [-0.108, 0.833, 2.426], [-1.235, 1.434, 3.767]]}

Bonds of each atom but hydrogen, with their lengths:
C1: C2 1.206, H13 1.061
C2: C1 1.206, C3 1.460
C3: C2 1.460, C4 1.530, H14 1.091, H15 1.090
C4: C3 1.530, C5 1.495, O10 1.427, H16 1.093
C5: C4 1.495, C6 1.330, H17 1.086
C6: C5 1.330, C7 1.497, H18 1.089
C7: C6 1.497, C8 1.527, C9 1.527, H19 1.093
C8: C7 1.527, H20 1.089, H21 1.089, H22 1.092
C9: C7 1.527, H23 1.089, H24 1.090, H25 1.091
O10: C4 1.427, C11 1.355
C11: O10 1.355, C12 1.334, H26 1.080
C12: C11 1.334, H27 1.078, H28 1.079

Double bonds: C5=C6, C11=C12
Triple bond: C1#C2

SMILES: C#CC[C@H](/C=C/C(C)C)OC=C

{"atoms": ["C", "C", "N", "C", "C", "C", "C", "H", "H", "H", "H", "H"],
 "positions": [[0.314, -2.768, 1.012], [0.19, -1.645, 0.598], [0.046, -0.385, 0.138], [0.617, 0.119, -1.017], [0.236, 1.425, -1.135], [-0.598, 1.735, -0.018], [-0.698, 0.61, 0.748], [0.426, -3.757, 1.378], [1.236, -0.509, -1.63], [0.52, 2.09, -1.931], [-1.066, 2.68, 0.193], [-1.221, 0.406, 1.664]]}

Bonds of each atom but hydrogen, with their lengths:
C1: C2 1.203, H8 1.060
C2: C1 1.203, N3 1.349
N3: C2 1.349, C4 1.384, C7 1.384
C4: N3 1.384, C5 1.366, H9 1.074
C5: C4 1.366, C6 1.428, H10 1.075
C6: C5 1.428, C7 1.365, H11 1.075
C7: N3 1.384, C6 1.365, H12 1.074

Triple bond: C1#C2
Aromatic bonds: N3:C4, N3:C7, C4:C5, C5:C6, C6:C7

SMILES: C#Cn1cccc1

{"atoms": ["O", "C", "C", "C", "C", "O", "O", "O", "H", "H", "H", "H", "H", "H", "H", "H"],
 "positions": [[1.807, 0.78, 0.25], [1.096, 0.163, 1.309], [-0.417, 0.268, 1.159], [-0.968, -0.331, -0.125], [-0.611, 0.41, -1.434], [0.356, -0.432, -2.044], [-0.199, -1.72, -1.736], [-0.366, -1.621, -0.308], [1.793, 0.181, -0.502], [1.385, -0.884, 1.406], [1.394, 0.677, 2.221], [-0.88, -0.232, 2.012], [-0.723, 1.315, 1.196], [-2.052, -0.444, -0.062], [-0.132, 1.37, -1.264], [-1.482, 0.503, -2.079]]}

Bonds of each atom but hydrogen, with their lengths:
O1: C2 1.417, H9 0.962
C2: O1 1.417, C3 1.524, H10 1.090, H11 1.088
C3: C2 1.524, C4 1.520, H12 1.092, H13 1.091
C4: C3 1.520, C5 1.546, O8 1.435, H14 1.092
C5: C4 1.546, O6 1.420, H15 1.086, H16 1.088
O6: C5 1.420, O7 1.436
O7: O6 1.436, O8 1.441
O8: C4 1.435, O7 1.441

SMILES: OCC[C@H]1COOO1